# Heats of reaction, computed (isolated molecules, 298.15 K, ±0.03 eV)

reaction: type | ΔH (eV) | ΔG (eV)
C#CCC(Cl)Cc1ccc(C#N)cc1 + ClCl ⇌ C#CCC(Cl)Cc1ccc(C#N)cc1Cl + Cl: chlorination of the aromatic ring | -1.227 | -1.197
C#CCC(Cl)Cc1ccc(C#N)cc1 + C ⇌ C#C + CCC(Cl)Cc1ccc(C#N)cc1: exchange of groups with methane | 0.294 | 0.276
C#CCC(Cl)Cc1ccc(C#N)cc1 ⇌ C#CC=CCc1ccc(C#N)cc1 + Cl: loss of hydrogen chloride | 0.574 | 0.090
C#CCC(Cl)Cc1ccc(C#N)cc1 + ClCl ⇌ C#CCC(Cl)(Cl)Cc1ccc(C#N)cc1 + Cl: chlorination of a saturated carbon | -1.179 | -1.135
CCNS(=O)(=O)CN + C ⇌ CC + CNS(=O)(=O)CN: exchange of groups with methane | 0.235 | 0.174
CCNS(=O)(=O)CN + ClCl ⇌ CC(Cl)NS(=O)(=O)CN + Cl: chlorination of a saturated carbon | -1.390 | -1.363
CCNS(=O)(=O)CN + ClCl ⇌ NCS(=O)(=O)NCCCl + Cl: chlorination of a saturated carbon | -1.253 | -1.219
C#CCC=CC(=O)CSC + C#N ⇌ C#CCC=CC(O)(C#N)CSC: addition of hydrogen cyanide to the carbonyl group | -0.311 | 0.195
C#CCC=CC(=O)CSC + ClCl ⇌ C#CC(Cl)C=CC(=O)CSC + Cl: chlorination of a saturated carbon | -1.074 | -1.043
C#CCC=CC(=O)CSC + Br ⇌ C#CCC(Br)CC(=O)CSC: addition of hydrogen bromide to the C=C bond | -0.722 | -0.227
C#CCC=CC(=O)CSC + O ⇌ C#CCC=CC(O)(O)CSC: hydration of the carbonyl group | -0.182 | 0.334
Nc1c(C=O)n[nH]c1O + O ⇌ Nc1c(C(O)O)n[nH]c1O: hydration of the carbonyl group | -0.171 | 0.334
Nc1c(C=O)n[nH]c1O + CN ⇌ CN=Cc1n[nH]c(O)c1N + O: imine formation with methylamine | 0.022 | 0.102
Nc1c(C=O)n[nH]c1O + C ⇌ C=O + Cc1n[nH]c(O)c1N: exchange of groups with methane | 0.525 | 0.473
Nc1c(C=O)n[nH]c1O + C#N ⇌ N#CC(O)c1n[nH]c(O)c1N: addition of hydrogen cyanide to the carbonyl group | -0.450 | 0.050
COC(=O)c1cc(C)on1 + C ⇌ COC=O + Cc1cc(C)on1: exchange of groups with methane | 0.160 | 0.067
COC(=O)c1cc(C)on1 + ClCl ⇌ COC(=O)c1cc(CCl)on1 + Cl: chlorination of a saturated carbon | -0.988 | -0.962
COC(=O)c1cc(C)on1 + ClCl ⇌ COC(=O)c1noc(C)c1Cl + Cl: chlorination of the aromatic ring | -1.002 | -0.984
COC(=O)c1cc(C)on1 + O ⇌ CO + Cc1cc(C(=O)O)no1: hydrolysis of the C(=O)-O bond | 0.205 | 0.162
CC(O)NC(=O)c1ccccc1 + ClCl ⇌ CC(O)(Cl)NC(=O)c1ccccc1 + Cl: chlorination of a saturated carbon | -1.404 | -1.353
CC(O)NC(=O)c1ccccc1 + O[N+](=O)[O-] ⇌ CC(O)NC(=O)c1ccccc1[N+](=O)[O-] + O: nitration of the aromatic ring with nitric acid | -1.052 | -0.996
CC(O)NC(=O)c1ccccc1 + O ⇌ CC(N)O + O=C(O)c1ccccc1: hydrolysis of the C(=O)-N bond | 0.262 | 0.183
CC(O)NC(=O)c1ccccc1 + O[N+](=O)[O-] ⇌ CC(O)NC(=O)c1cccc([N+](=O)[O-])c1 + O: nitration of the aromatic ring with nitric acid | -1.289 | -1.226
O=CC1CNCOC1 + [H][H] ⇌ OCC1CNCOC1: hydrogenation of the C=O bond | -0.592 | -0.223
O=CC1CNCOC1 + CO ⇌ COC(O)C1CNCOC1: addition of methanol to the carbonyl group | -0.497 | 0.046
O=CC1CNCOC1 + O ⇌ OC(O)C1CNCOC1: hydration of the carbonyl group | -0.288 | 0.202
O=CC1CNCOC1 + OO ⇌ O=C(O)C1CNCOC1 + O: oxidation of the C(=O)-H group with hydrogen peroxide | -3.846 | -3.782
N=C(CCC(=O)O)OCc1ccco1 + CO ⇌ COC(=O)CCC(=N)OCc1ccco1 + O: esterification with methanol | -0.198 | -0.157
N=C(CCC(=O)O)OCc1ccco1 + ClCl ⇌ N=C(CC(Cl)C(=O)O)OCc1ccco1 + Cl: chlorination of a saturated carbon | -1.082 | -1.047
N=C(CCC(=O)O)OCc1ccco1 + ClCl ⇌ N=C(CCC(=O)O)OC(Cl)c1ccco1 + Cl: chlorination of a saturated carbon | -1.207 | -1.180
N=C(CCC(=O)O)OCc1ccco1 + CN ⇌ CNC(=O)CCC(=N)OCc1ccco1 + O: condensation of the acid with methylamine | -0.323 | -0.258
CS(=O)(=O)c1ccc(C#N)cc1Br + ClCl ⇌ CS(=O)(=O)c1ccc(C#N)c(Cl)c1Br + Cl: chlorination of the aromatic ring | -1.063 | -1.034
CS(=O)(=O)c1ccc(C#N)cc1Br + ClCl ⇌ N#Cc1ccc(S(=O)(=O)CCl)c(Br)c1 + Cl: chlorination of a saturated carbon | -0.988 | -0.951
CS(=O)(=O)c1ccc(C#N)cc1Br + O[N+](=O)[O-] ⇌ CS(=O)(=O)c1c(Br)cc(C#N)cc1[N+](=O)[O-] + O: nitration of the aromatic ring with nitric acid | -0.720 | -0.645
CS(=O)(=O)c1ccc(C#N)cc1Br + O[N+](=O)[O-] ⇌ CS(=O)(=O)c1ccc(C#N)c([N+](=O)[O-])c1Br + O: nitration of the aromatic ring with nitric acid | -0.751 | -0.699
NCC(=O)Nc1cccc(C(N)=O)c1 + O ⇌ NC(=O)c1cccc(N)c1 + NCC(=O)O: hydrolysis of the C(=O)-N bond | 0.198 | 0.108
NCC(=O)Nc1cccc(C(N)=O)c1 + ClCl ⇌ NCC(=O)Nc1ccc(Cl)c(C(N)=O)c1 + Cl: chlorination of the aromatic ring | -1.154 | -1.120
NCC(=O)Nc1cccc(C(N)=O)c1 + C ⇌ CCN + NC(=O)c1cccc(NC=O)c1: exchange of groups with methane | 0.506 | 0.414
NCC(=O)Nc1cccc(C(N)=O)c1 + O[N+](=O)[O-] ⇌ NCC(=O)Nc1cc(C(N)=O)ccc1[N+](=O)[O-] + O: nitration of the aromatic ring with nitric acid | -1.241 | -1.167
CN(CC1CC1)C(=O)CCN + [H][H] ⇌ CCCCN(C)C(=O)CCN: opening of the three-membered ring with hydrogen | -1.526 | -1.201
CN(CC1CC1)C(=O)CCN + [H][H] ⇌ CC(C)CN(C)C(=O)CCN: opening of the three-membered ring with hydrogen | -1.655 | -1.299
CN(CC1CC1)C(=O)CCN + ClCl ⇌ CN(CC1CC1)C(=O)C(Cl)CN + Cl: chlorination of a saturated carbon | -1.235 | -1.188
CN(CC1CC1)C(=O)CCN + ClCl ⇌ CN(CC1(Cl)CC1)C(=O)CCN + Cl: chlorination of a saturated carbon | -1.335 | -1.284
O=C1C=CC=CC1C(F)(F)F + CO ⇌ COC1(O)C=CC=CC1C(F)(F)F: addition of methanol to the carbonyl group | -0.232 | 0.348
O=C1C=CC=CC1C(F)(F)F + O ⇌ OC1(O)C=CC=CC1C(F)(F)F: hydration of the carbonyl group | -0.087 | 0.434
O=C1C=CC=CC1C(F)(F)F + NO ⇌ ON=C1C=CC=CC1C(F)(F)F + O: oxime formation | -0.546 | -0.462
O=C1C=CC=CC1C(F)(F)F + [H][H] ⇌ O=C1C=CCCC1C(F)(F)F: hydrogenation of the C=C bond | -1.163 | -0.772